Distorted molecules, calculated positions (nm) and forces (kJ/mol/nm, ±9). Atoms in the order of the SMILES, hydrogens last

**C#C/C=C/C=C\C=C/CC#C**

Energy above the relaxed shape: 37.1 kJ/mol

atom	x (nm)	y (nm)	z (nm)	Fx (kJ/mol/nm)	Fy (kJ/mol/nm)	Fz (kJ/mol/nm)
C1	0.4566	0.3327	-0.0471	-851	-592	609
C2	0.3801	0.2618	0.0152	661	540	-724
C3	0.2971	0.1751	0.0884	-232	-431	1008
C4	0.1801	0.1248	0.0428	243	-424	1061
C5	0.0969	0.0342	0.1230	2266	1467	-552
C6	-0.0137	-0.0242	0.0844	-1907	165	-1692
C7	-0.0808	-0.0018	-0.0432	-685	-596	-704
C8	-0.1991	-0.0575	-0.0847	1110	1320	83
C9	-0.2904	-0.1434	-0.0049	-164	930	1304
C10	-0.3160	-0.2665	-0.0696	-1065	-5024	-3014
C11	-0.3368	-0.3732	-0.1318	504	3046	1775
H12	0.5138	0.4011	-0.1017	440	357	-318
H13	0.3328	0.1517	0.1903	-322	-4	-553
H14	0.1509	0.1519	-0.0551	-344	176	-812
H15	0.1372	0.0133	0.2184	225	-226	931
H16	-0.0664	-0.0834	0.1523	-516	-970	1015
H17	-0.0288	0.0610	-0.1158	-212	-168	188
H18	-0.2356	-0.0306	-0.1839	159	-120	197
H19	-0.2459	-0.1674	0.0922	-139	252	30
H20	-0.3886	-0.0941	0.0140	685	-70	-65
H21	-0.3597	-0.4644	-0.1839	144	371	235

**O[C@H]1C[C@H]1/C=C\CF**

Energy above the relaxed shape: 423.7 kJ/mol

atom	x (nm)	y (nm)	z (nm)	Fx (kJ/mol/nm)	Fy (kJ/mol/nm)	Fz (kJ/mol/nm)
O1	0.0141	0.1364	0.1532	-3294	-1934	-2254
C2	0.0031	0.1422	0.0057	3925	2633	647
C3	0.1502	0.1599	-0.0440	-3665	-3754	535
C4	0.0730	0.0275	-0.1010	-1370	5027	4278
C5	0.0829	-0.0769	-0.0088	-244	-7543	-184
C6	-0.0185	-0.1791	0.0316	2950	5075	-2741
C7	-0.1680	-0.1343	0.0160	3338	-7060	-4590
F8	-0.1961	-0.0795	0.1229	-2940	3383	6686
H9	-0.0734	0.0867	0.1686	1958	927	616
H10	-0.0643	0.2238	-0.0267	88	-896	-41
H11	0.2307	0.1485	0.0259	-4	-382	187
H12	0.1639	0.2164	-0.1239	790	2990	-2863
H13	0.0010	0.0347	-0.1766	-275	-73	-1531
H14	0.1917	-0.1066	-0.0243	-1080	-580	1690
H15	0.0258	-0.2701	0.0646	-477	-593	559
H16	-0.2248	-0.2383	-0.0031	519	2379	282
H17	-0.1781	-0.0651	-0.0629	-219	403	-1278